Calculated isomers (gas phase, 298.15 K)

C7H9NO4 (±0.2 kcal/mol)

isomer	enthalpy above the lowest of these (kcal/mol)
C=CCCC(=O)O/N=C/C(=O)O	0.0
C=CCCC(=O)O/N=C\C(=O)O	3.8

C10H9FO (±0.2 kcal/mol)

isomer	enthalpy above the lowest of these (kcal/mol)
O=C/C=C/Cc1ccc(F)cc1	0.0
O=C/C=C\Cc1ccc(F)cc1	2.9

C9H11N (±0.5 kcal/mol)

isomer	enthalpy above the lowest of these (kcal/mol)
C=Cc1ccc(CC)nc1	0.0
C=C(C)/C=C/C=C/CC#N	23.3